## Geometry (calculated, isolated molecules, Å, at the energy minimum)

21
C11H8BrN
Br -0.3343 4.2092 1.4826
C 1.6276 -0.9996 -1.2370
H -1.4756 1.8488 -1.3073
H -2.0441 1.8748 2.2282
H -1.2605 -1.6220 1.2520
N 2.7734 -4.2892 -1.6354
C 0.3170 -2.5118 0.1204
H 1.0802 1.0647 -1.1213
C -0.9693 3.4269 -0.1054
C -0.4404 -1.4436 0.5713
H -1.1520 4.1576 -0.8767
C 0.8618 0.0623 -0.7794
C 1.3573 -2.2913 -0.7854
H 2.4340 -0.8353 -1.9366
C 2.1413 -3.3955 -1.2568
H -1.2771 0.2285 2.5756
H 0.1046 -3.5165 0.4554
C -0.1731 -0.1409 0.1381
C -1.1594 2.1227 -0.3055
C -0.9544 1.0120 0.6407
C -1.4569 1.0380 1.8825
SMILES: C=C(/C=C\Br)c1ccc(C#N)cc1

28
C11H14N2O
H 0.5654 -2.0778 0.3114
C 3.0988 3.0014 1.2657
H 0.3383 4.8922 0.8799
H -0.1711 -1.0098 -2.2220
H -2.3331 -1.4915 0.6791
H 0.3154 -2.6682 -1.8933
H 2.7692 5.1145 1.4454
H -1.3961 -2.7878 1.4285
H 4.1535 3.0484 1.5019
C -0.3348 -1.6225 -0.1025
C -1.8273 -2.4107 -1.8772
O -1.2912 0.5730 0.0105
C 0.4494 2.7704 0.6539
C -2.1249 -3.2017 -0.6081
H -2.5175 -1.5693 -1.9511
H -1.9069 -2.9995 -2.7896
H -3.1793 -3.4422 -0.4837
C -0.4085 -1.8952 -1.6340
H -0.5874 2.6189 0.4093
C 0.9796 4.0231 0.9183
C 1.3200 1.6799 0.7197
N 2.6161 1.7832 1.0164
C 2.3274 4.1531 1.2319
N 0.9290 0.3585 0.4859
H 1.6881 -0.2952 0.5832
H -1.5653 -4.1402 -0.6168
C -0.3058 -0.1290 0.1474
C -1.6009 -2.2760 0.4899
SMILES: O=C(Nc1ccccn1)C1CCCC1

25
C8H13NO3
H -3.3818 0.3765 4.0641
H -2.2086 1.1570 0.6035
C 1.9611 -0.3066 -1.0604
C 0.6748 -1.0524 -1.3743
O -1.8349 -1.2056 2.8834
H 5.0229 -1.0037 -1.7336
C 4.2824 -0.3541 -1.2828
H -0.5714 -1.4280 0.8252
H -0.4131 1.7363 -1.1802
H 0.7235 -2.0280 -0.8915
O 3.0161 -0.9768 -1.5394
H -2.6741 1.7512 3.1802
H 4.3114 0.6346 -1.7320
N -0.5028 -0.3560 -0.9430
C -0.8637 0.8567 -1.6446
C -1.8167 0.2350 1.0073
H 0.6398 -1.2293 -2.4499
O 2.0273 0.7379 -0.4702
C -2.2182 -0.1725 2.3562
H 4.4462 -0.2659 -0.2125
C -3.1451 0.7726 3.0819
H -1.9469 0.9664 -1.6454
H -0.5221 0.7853 -2.6747
H -4.0611 0.9104 2.5065
C -0.9449 -0.5411 0.3260
SMILES: COC(=O)CN(C)/C=C/C(C)=O

16
C4H9NOS
H 0.3957 -2.0099 -0.9258
H 1.7676 -0.2156 -2.2204
C 0.2385 -1.2681 -0.1471
H -1.8968 1.0473 0.0241
H 0.3034 1.9819 0.0485
H 2.0866 -0.1409 0.1102
C -1.1581 0.4044 0.4915
H 0.3084 0.4836 -2.1161
O -1.0947 -0.7808 -0.2733
C 1.0891 -0.0118 -0.3064
H 0.6423 1.0753 1.5245
N 1.2252 0.4499 -1.6843
H -2.8824 -0.3839 1.9163
S -1.6708 0.0977 2.2151
H 0.3805 -1.7256 0.8375
C 0.2657 0.9966 0.5057
SMILES: N[C@@H]1CO[C@@H](S)C1

16
C4H7FO4
C 0.6743 0.2452 -0.0877
O -2.9064 -0.2624 0.1521
C -1.6945 -0.0552 0.6804
H 1.5372 -0.3884 -1.9464
O 0.3661 1.4961 -0.6764
O -1.5407 0.4829 1.7525
O 1.1321 0.4030 1.2138
H 0.9773 2.1314 -0.2935
H 0.3552 0.5740 1.7676
H -0.3700 -1.6100 0.1527
H 2.7110 0.1979 -0.7308
H -3.5477 0.0827 0.7874
C -0.5919 -0.5967 -0.1828
H -0.9294 -0.6427 -1.2149
F 2.0269 -1.6790 -0.4834
C 1.8007 -0.3785 -0.8907
SMILES: O=C(O)CC(O)(O)CF